One bond to hydrogen stretched or pressed: computed positions (Å) and forces (kJ/mol/Å, ±0.9); atoms in the order of the SMILES, hydrogens last

| molecule | bond | relaxed length (Å) | length (Å) | force on H, away from its neighbour (kJ/mol/Å) | energy above the relaxed shape (kJ/mol) |
| --- | --- | --- | --- | --- | --- |
| C=C(C)c1nccc(CC)n1 | C3–H16 | 1.089 | 1.415 | -431.7 | 95.4 |

# C=C(C)c1nccc(CC)n1

23
positions, forces
C 1.789 -0.729 -2.076 5.1 -2.0 -4.3
C 0.519 -1.107 -1.897 -19.4 -29.8 11.4
C -0.145 -2.137 -2.760 -105.8 -255.2 199.7
C -0.297 -0.505 -0.816 -7.2 -0.6 1.0
N -1.555 -0.948 -0.702 -0.3 4.8 0.9
C -2.287 -0.401 0.270 2.0 -1.2 -2.1
C -1.791 0.568 1.121 1.8 0.4 0.6
C -0.469 0.965 0.926 -0.3 1.5 0.8
C 0.200 1.980 1.805 1.4 -1.2 -1.1
C 1.223 1.319 2.725 -0.6 -1.4 0.7
N 0.273 0.429 -0.041 1.0 -0.4 0.2
H 2.239 0.019 -1.440 -2.6 0.8 -2.1
H 2.385 -1.165 -2.864 0.9 -1.6 0.9
H -1.019 -1.720 -3.257 -11.9 -25.4 19.5
H 0.552 -2.505 -3.509 -3.8 -21.6 12.4
H -0.608 -3.224 -1.981 141.4 330.1 -239.6
H -3.305 -0.758 0.361 -0.6 0.2 0.0
H -2.399 1.002 1.901 -0.7 0.4 1.0
H 0.700 2.707 1.165 -0.1 0.2 -0.2
H -0.553 2.508 2.390 -0.5 0.5 0.8
H 1.729 2.062 3.340 -0.1 0.3 -0.4
H 0.741 0.599 3.386 0.3 0.7 -0.1
H 1.969 0.790 2.135 0.0 0.3 0.0